Distorted molecules, calculated positions (Å) and forces (eV/Å, ±0.009). Atoms in the order of the SMILES, hydrogens last

## C=C(C)C/N=C/P(C)C

Energy above the relaxed shape: 0.406 eV

Positions:
C1 1.749 -1.122 -2.387
C2 0.956 -0.044 -2.075
C3 1.471 1.305 -2.093
C4 -0.513 -0.267 -1.788
N5 -0.827 0.282 -0.476
C6 -1.284 -0.570 0.400
P7 -1.804 -0.033 2.049
C8 -0.787 -1.233 2.988
C9 -0.762 1.492 2.224
H10 1.361 -2.122 -2.376
H11 2.746 -0.993 -2.609
H12 2.514 1.358 -2.357
H13 1.302 1.767 -1.108
H14 0.927 1.939 -2.782
H15 -1.113 0.311 -2.440
H16 -0.770 -1.321 -1.830
H17 -1.524 -1.569 0.127
H18 0.243 -1.168 2.773
H19 -0.967 -1.033 4.070
H20 -1.178 -2.262 2.807
H21 -1.181 2.272 1.628
H22 0.222 1.298 1.964
H23 -0.873 1.800 3.277

Forces:
C1 -2.908 1.417 1.010
C2 0.433 -3.352 -1.013
C3 -0.024 1.652 0.741
C4 0.866 0.082 1.096
N5 -0.353 -1.303 1.614
C6 0.365 2.576 -1.020
P7 0.307 0.346 -0.090
C8 -1.885 -0.680 1.231
C9 -2.280 -0.412 1.352
H10 -0.174 -0.262 -0.007
H11 1.991 0.277 -0.461
H12 0.339 -0.068 0.044
H13 0.240 -0.040 -0.222
H14 -0.227 0.106 -0.298
H15 -0.585 0.428 -1.156
H16 -0.005 -0.247 -0.293
H17 -0.030 -1.202 -0.310
H18 1.226 0.004 -0.280
H19 0.275 -0.145 -0.679
H20 0.405 0.721 0.032
H21 -0.167 0.452 -0.517
H22 1.902 -0.253 -0.441
H23 0.290 -0.098 -0.335

## [SiH3]/C=C\C1CCC1

Energy above the relaxed shape: 1.120 eV

Positions:
Si1 2.894 -0.532 0.008
C2 1.430 -1.603 0.090
C3 0.166 -1.260 0.076
C4 -0.326 0.082 -0.024
C5 -1.320 0.519 -1.066
C6 -2.041 1.308 -0.036
C7 -1.324 0.623 1.044
H8 2.929 0.474 1.138
H9 2.865 0.389 -1.196
H10 4.137 -1.310 0.037
H11 1.628 -2.785 0.143
H12 -0.641 -1.984 0.085
H13 0.549 0.850 0.040
H14 -0.994 0.934 -2.006
H15 -1.951 -0.408 -1.364
H16 -1.625 2.450 -0.162
H17 -3.115 1.485 -0.098
H18 -1.997 -0.247 1.425
H19 -0.985 1.104 1.974

Forces:
Si1 0.425 1.876 -0.014
C2 1.438 -4.138 0.198
C3 -1.356 -0.580 -0.329
C4 2.146 3.579 1.513
C5 -1.669 -3.136 -1.853
C6 -0.039 5.964 -1.404
C7 -1.182 -3.164 2.404
H8 0.006 -0.530 -0.241
H9 0.067 -0.592 0.307
H10 0.048 -0.139 -0.059
H11 -0.327 2.656 -0.080
H12 0.106 -0.412 0.101
H13 -1.176 -1.231 -0.458
H14 0.232 0.386 -0.064
H15 0.861 1.239 0.449
H16 -0.786 -2.386 0.512
H17 0.010 -0.596 0.298
H18 1.098 1.065 -0.609
H19 0.099 0.138 -0.675

## COC(Cc1ccncc1)(OC)C(F)F

Energy above the relaxed shape: 1.287 eV

Positions:
C1 -0.486 -2.970 1.193
O2 -1.198 -2.131 0.230
C3 -0.736 -0.812 0.105
C4 0.775 -0.712 -0.206
C5 1.303 0.651 -0.445
C6 1.505 1.573 0.535
C7 2.013 2.793 0.132
N8 2.323 3.219 -1.123
C9 2.093 2.243 -2.060
C10 1.582 0.904 -1.811
O11 -0.951 -0.102 1.288
C12 -2.288 0.048 1.695
C13 -1.578 -0.280 -1.037
F14 -1.014 -0.780 -2.228
F15 -1.524 1.072 -1.051
H16 0.464 -3.262 0.875
H17 -1.142 -3.820 1.261
H18 -0.556 -2.475 2.167
H19 1.014 -1.497 -0.934
H20 1.325 -1.137 0.759
H21 1.235 1.375 1.475
H22 2.140 3.597 0.866
H23 2.393 2.588 -3.072
H24 1.482 0.277 -2.557
H25 -2.845 -0.957 1.711
H26 -2.280 0.381 2.714
H27 -2.803 0.788 1.058
H28 -2.644 -0.588 -0.926

Forces:
C1 -2.989 1.285 0.257
O2 0.881 -0.528 0.088
C3 0.498 -0.387 0.486
C4 0.571 -2.263 3.358
C5 -0.237 -1.927 -3.205
C6 1.057 1.368 -3.443
C7 0.264 2.167 0.256
N8 -0.935 -2.762 0.090
C9 0.256 -0.234 -0.278
C10 1.814 6.715 4.649
O11 0.520 0.169 0.098
C12 -1.299 -1.289 -0.422
C13 -0.080 -0.329 -0.778
F14 -1.146 0.812 1.237
F15 0.001 -0.297 -0.430
H16 1.533 -0.164 -0.395
H17 0.001 -0.537 -0.043
H18 0.680 -0.064 -0.174
H19 -0.063 0.745 -0.339
H20 -1.255 0.910 -1.614
H21 -0.776 -0.574 3.508
H22 0.039 -0.467 -0.035
H23 -0.435 -0.601 0.593
H24 -0.666 -3.178 -3.341
H25 0.724 1.396 -0.318
H26 0.150 0.369 0.395
H27 0.029 -0.391 0.355
H28 0.864 0.055 -0.556

## O=C(O)/C=C/C[C@H]1CO1

Energy above the relaxed shape: 0.887 eV

Positions:
O1 2.991 1.376 -1.308
C2 1.864 1.723 -1.075
O3 1.502 2.981 -1.187
C4 0.855 0.949 -0.470
C5 1.023 -0.299 -0.330
C6 -0.026 -1.343 0.215
C7 -1.361 -0.851 0.289
C8 -2.320 -1.153 1.376
O9 -1.647 0.040 1.433
H10 2.190 3.557 -1.546
H11 -0.152 1.384 -0.250
H12 2.008 -0.852 -0.549
H13 0.001 -2.180 -0.422
H14 0.377 -1.685 1.172
H15 -1.780 -0.444 -0.636
H16 -3.376 -1.211 1.119
H17 -1.949 -1.875 2.170

Forces:
O1 0.533 -0.635 -0.574
C2 2.505 1.347 0.346
O3 -1.255 1.994 -0.409
C4 -3.619 2.533 -0.033
C5 0.986 -7.204 1.068
C6 3.068 1.385 0.210
C7 -2.377 1.529 1.014
C8 0.771 -2.635 0.515
O9 0.288 1.240 -0.735
H10 0.162 -0.612 0.058
H11 1.192 -0.115 -0.182
H12 -1.387 1.405 0.124
H13 0.162 -1.149 -1.004
H14 -0.286 0.054 0.101
H15 0.016 -0.191 0.250
H16 0.045 0.397 0.313
H17 -0.805 0.658 -1.062

## N[C@H](S)C(=O)NCc1ccccc1

Energy above the relaxed shape: 0.604 eV

Positions:
N1 2.425 0.605 -2.153
C2 2.033 -0.763 -2.316
S3 1.045 -1.014 -3.836
C4 1.188 -1.258 -1.072
O5 0.596 -2.233 -1.125
N6 1.406 -0.477 -0.001
C7 0.722 -0.793 1.244
C8 -0.554 -0.031 1.413
C9 -0.684 0.996 2.375
C10 -1.873 1.781 2.469
C11 -2.910 1.457 1.665
C12 -2.834 0.468 0.674
C13 -1.644 -0.237 0.572
H14 1.672 1.260 -2.417
H15 3.206 0.868 -2.776
H16 2.923 -1.353 -2.312
H17 0.415 -2.106 -3.374
H18 1.914 0.387 -0.111
H19 1.363 -0.560 2.067
H20 0.465 -1.863 1.230
H21 0.198 1.225 2.986
H22 -1.897 2.556 3.185
H23 -3.816 2.046 1.725
H24 -3.664 0.243 0.066
H25 -1.609 -1.111 -0.120

Forces:
N1 0.478 1.574 -0.868
C2 -1.291 0.339 0.507
S3 0.136 -0.211 0.096
C4 4.892 5.919 -1.236
O5 -4.060 -6.002 0.036
N6 -0.533 -0.183 0.991
C7 -0.600 -0.307 -0.388
C8 -0.702 1.698 0.784
C9 0.206 0.133 -0.483
C10 2.554 -1.739 0.157
C11 -1.804 0.431 -1.272
C12 1.491 0.347 1.391
C13 -0.513 -1.857 -0.999
H14 0.320 -0.652 0.285
H15 -0.547 -0.445 0.556
H16 0.530 -0.545 -0.190
H17 0.024 0.072 -0.078
H18 -0.062 -0.166 -0.169
H19 0.513 -0.088 0.518
H20 0.449 0.305 0.010
H21 -0.522 -0.028 -0.067
H22 -0.262 0.719 0.580
H23 -0.100 -0.046 0.079
H24 -0.720 -0.186 -0.600
H25 0.121 0.919 0.361

## O=C/C=[O+]\[O-]

Energy above the relaxed shape: 0.427 eV

Positions:
O1 -2.009 -0.253 0.704
C2 -0.849 0.279 0.310
C3 0.238 -0.614 -0.103
O4 1.395 -0.215 -0.501
O5 1.651 1.089 -0.555
H6 -0.659 1.354 0.276
H7 0.128 -1.688 -0.096

Forces:
O1 5.322 2.364 -1.813
C2 -4.183 -2.470 1.409
C3 -0.998 0.114 0.358
O4 0.153 0.176 -0.050
O5 -0.029 -0.052 0.009
H6 -0.273 -0.172 0.089
H7 0.009 0.039 -0.003